**Effects of one substituent, computed (gas phase, 298.15 K, ±0.02 eV)**

**Bond dissociation enthalpy**

substituent: molecule; product; bond dissociation enthalpy (eV)
ethynyl: C#CCCc1cccc(C2CC2)c1; C#C[CH]Cc1cccc(C2CC2)c1 + [H]; 3.871
formyl: O=CCCc1cccc(C2CC2)c1; O=C[CH]Cc1cccc(C2CC2)c1 + [H]; 3.953
cyano: N#CCCc1cccc(C2CC2)c1; N#C[CH]Cc1cccc(C2CC2)c1 + [H]; 4.073
methoxy: COCCc1cccc(C2CC2)c1; CO[CH]Cc1cccc(C2CC2)c1 + [H]; 4.117
trifluoromethyl: FC(F)(F)CCc1cccc(C2CC2)c1; FC(F)(F)[CH]Cc1cccc(C2CC2)c1 + [H]; 4.441

**Loss of hydrogen from the alcohol**

substituent: molecule; product; reaction enthalpy (eV)
phenoxy: O=C(O)CC(=O)C(O)Oc1ccccc1; O=C(O)CC(=O)C(=O)Oc1ccccc1 + [H][H]; 0.497
chloro: O=C(O)CC(=O)C(O)Cl; O=C(O)CC(=O)C(=O)Cl + [H][H]; 0.807
4-(trifluoromethyl)phenyl: O=C(O)CC(=O)C(O)c1ccc(C(F)(F)F)cc1; O=C(O)CC(=O)C(=O)c1ccc(C(F)(F)F)cc1 + [H][H]; 0.831
H: O=C(O)CC(=O)CO; O=CC(=O)CC(=O)O + [H][H]; 1.007
difluoromethyl: O=C(O)CC(=O)C(O)C(F)F; O=C(O)CC(=O)C(=O)C(F)F + [H][H]; 1.231

**Proton affinity**

substituent: molecule; product; proton affinity (eV)
cyano: COOCC#N; CO[OH+]CC#N; 7.103
trifluoromethyl: COOCC(F)(F)F; CO[OH+]CC(F)(F)F; 7.317
4-nitrophenyl: COOCc1ccc([N+](=O)[O-])cc1; CO[OH+]Cc1ccc([N+](=O)[O-])cc1; 7.845
tert-butyl: COOCC(C)(C)C; CO[OH+]CC(C)(C)C; 8.193
phenyl: COOCc1ccccc1; CO[OH+]Cc1ccccc1; 8.240